**Bond dissociation enthalpy by substituent, computed (isolated molecules, 298.15 K, ±0.6 kcal/mol)**

substituent: molecule, product, bond dissociation enthalpy (kcal/mol)
- dimethylamino: CN(C)c1cccc2ccc([N+](=O)[O-])cc12, CN(C)c1c[c]cc2ccc([N+](=O)[O-])cc12 + [H], 112.4
- amino: Nc1cccc2ccc([N+](=O)[O-])cc12, Nc1c[c]cc2ccc([N+](=O)[O-])cc12 + [H], 112.8
- cyclopropyl: O=[N+]([O-])c1ccc2cccc(C3CC3)c2c1, O=[N+]([O-])c1ccc2c[c]cc(C3CC3)c2c1 + [H], 112.8
- methyl: Cc1cccc2ccc([N+](=O)[O-])cc12, Cc1c[c]cc2ccc([N+](=O)[O-])cc12 + [H], 112.9
- carbamoyl: NC(=O)c1cccc2ccc([N+](=O)[O-])cc12, NC(=O)c1c[c]cc2ccc([N+](=O)[O-])cc12 + [H], 113.2
- chloro: O=[N+]([O-])c1ccc2cccc(Cl)c2c1, O=[N+]([O-])c1ccc2c[c]cc(Cl)c2c1 + [H], 113.3
- carboxy: O=C(O)c1cccc2ccc([N+](=O)[O-])cc12, O=C(O)c1c[c]cc2ccc([N+](=O)[O-])cc12 + [H], 113.5
- cyano: N#Cc1cccc2ccc([N+](=O)[O-])cc12, N#Cc1c[c]cc2ccc([N+](=O)[O-])cc12 + [H], 113.8

- methoxy: COCC(=O)CCl, COCC(=O)[CH]Cl + [H], 89.0
- dihydroxyboryl: O=C(CCl)CB(O)O, O=C([CH]Cl)CB(O)O + [H], 89.1
- amino: NCC(=O)CCl, NCC(=O)[CH]Cl + [H], 89.6
- cyano: N#CCC(=O)CCl, N#CCC(=O)[CH]Cl + [H], 89.8
- acetoxy: CC(=O)OCC(=O)CCl, CC(=O)OCC(=O)[CH]Cl + [H], 90.1
- mercapto: O=C(CS)CCl, O=C([CH]Cl)CS + [H], 90.3
- methoxycarbonyl: COC(=O)CC(=O)CCl, COC(=O)CC(=O)[CH]Cl + [H], 90.5
- cyclopropyl: O=C(CCl)CC1CC1, O=C([CH]Cl)CC1CC1 + [H], 90.7

- carbamoyl: CC(=O)NCCc1cccc(C(N)=O)c1, CC(=O)NCCc1[c]c(C(N)=O)ccc1 + [H], 110.8
- isopropyl: CC(=O)NCCc1cccc(C(C)C)c1, CC(=O)NCCc1[c]c(C(C)C)ccc1 + [H], 111.9
- cyclopropyl: CC(=O)NCCc1cccc(C2CC2)c1, CC(=O)NCCc1[c]c(C2CC2)ccc1 + [H], 112.0
- methoxy: COc1cccc(CCNC(C)=O)c1, COc1[c]c(CCNC(C)=O)ccc1 + [H], 112.6
- acetoxy: CC(=O)NCCc1cccc(OC(C)=O)c1, CC(=O)NCCc1[c]c(OC(C)=O)ccc1 + [H], 112.7
- methylsulfonyl: CC(=O)NCCc1cccc(S(C)(=O)=O)c1, CC(=O)NCCc1[c]c(S(C)(=O)=O)ccc1 + [H], 113.4
- carboxy: CC(=O)NCCc1cccc(C(=O)O)c1, CC(=O)NCCc1[c]c(C(=O)O)ccc1 + [H], 113.6
- ethynyl: C#Cc1cccc(CCNC(C)=O)c1, C#Cc1[c]c(CCNC(C)=O)ccc1 + [H], 113.8